## Conformers, calculated (gas phase, atoms numbered as in the SMILES, hydrogens last, machine-learned potential, ±0.4 kJ/mol)

### C[C@@H](CC(F)(F)F)[C@H]1C[C@H](Br)CCCCN1

conformer: shape | relative energy (kJ/mol)
1: C1-C2-C3-C4 -57°; C2-C3-C4-F5 -168°; C1-C2-C8-C9 172° | 0.00
2: C1-C2-C3-C4 -178°; C2-C3-C4-F5 165°; C1-C2-C8-C9 -61° | 0.02
3: C1-C2-C3-C4 -77°; C2-C3-C4-F5 -55°; C1-C2-C8-C9 -61° | 0.93
4: C1-C2-C3-C4 -65°; C2-C3-C4-F5 -169°; C1-C2-C8-C9 -55° | 4.26
5: C1-C2-C3-C4 53°; C2-C3-C4-F5 -69°; C1-C2-C8-C9 52° | 5.13

### CS(=O)(=O)O[C@@H]1CCC[C@@H]1CN

1: C1-S2-O5-C6 -85°; S2-O5-C6-C7 -98°; C9-C10-C11-N12 -180°; C10-C11-N12-H26 178° | 0.00
2: C1-S2-O5-C6 -178°; S2-O5-C6-C7 -110°; C9-C10-C11-N12 -179°; C10-C11-N12-H26 65° | 2.91
3: C1-S2-O5-C6 80°; S2-O5-C6-C7 -123°; C9-C10-C11-N12 178°; C10-C11-N12-H26 67°; hydrogen bond N12-H···O3 2.28 Å | 4.64
4: C1-S2-O5-C6 -162°; S2-O5-C6-C7 -83°; C9-C10-C11-N12 66°; C10-C11-N12-H26 -67° | 10.27

### CS(=O)(=O)O[C@@H]1CCC[C@H]1CN

1: C1-S2-O5-C6 180°; S2-O5-C6-C7 -118°; C9-C10-C11-N12 64°; C10-C11-N12-H26 -153°; hydrogen bond N12-H···O4 2.29 Å | 0.00
2: C1-S2-O5-C6 84°; S2-O5-C6-C7 -158°; C9-C10-C11-N12 65°; C10-C11-N12-H26 164° | 1.39
3: C1-S2-O5-C6 -81°; S2-O5-C6-C7 -97°; C9-C10-C11-N12 62°; C10-C11-N12-H26 -71° | 1.68
4: C1-S2-O5-C6 -179°; S2-O5-C6-C7 -156°; C9-C10-C11-N12 64°; C10-C11-N12-H26 160° | 3.10
5: C1-S2-O5-C6 -179°; S2-O5-C6-C7 -99°; C9-C10-C11-N12 -177°; C10-C11-N12-H26 60° | 3.67

### CSc1cc(C(=O)O)ccc1C(F)(F)F

1: C1-S2-C3-C4 -82°; C4-C5-C6-O7 -179°; C5-C6-O8-H20 -180°; C10-C11-C12-F13 1° | 0.00
2: C1-S2-C3-C4 79°; C4-C5-C6-O7 -1°; C5-C6-O8-H20 180°; C10-C11-C12-F13 120° | 0.28
3: C1-S2-C3-C4 -86°; C4-C5-C6-O7 158°; C5-C6-O8-H20 -8°; C10-C11-C12-F13 1° | 25.94
4: C1-S2-C3-C4 86°; C4-C5-C6-O7 162°; C5-C6-O8-H20 -5°; C10-C11-C12-F13 117° | 26.91
5: C1-S2-C3-C4 74°; C4-C5-C6-O7 -23°; C5-C6-O8-H20 -8°; C10-C11-C12-F13 120° | 27.16

### COC(=O)[C@@H]1CCCN1C(C)=O

1: C1-O2-C3-O4 2°; O2-C3-C5-C6 -93°; C8-N9-C10-C11 9° | 0.00
2: C1-O2-C3-O4 4°; O2-C3-C5-C6 -105°; C8-N9-C10-C11 4° | 2.24
3: C1-O2-C3-O4 -4°; O2-C3-C5-C6 93°; C8-N9-C10-C11 7° | 4.31
4: C1-O2-C3-O4 -1°; O2-C3-C5-C6 -80°; C8-N9-C10-C11 -176° | 5.37
5: C1-O2-C3-O4 0°; O2-C3-C5-C6 98°; C8-N9-C10-C11 -177° | 6.92

### N#Cc1n[nH]cc1[C@@H](O)[C@@H]1CCCO1

1: C6-C7-C8-O9 -6°; C7-C8-O9-H18 170°; C7-C8-C10-C11 -56°; hydrogen bond O9-H···O14 2.18 Å | 0.00
2: C6-C7-C8-O9 -38°; C7-C8-O9-H18 86°; C7-C8-C10-C11 50°; hydrogen bond O9-H···O14 2.15 Å | 4.42
3: C6-C7-C8-O9 -36°; C7-C8-O9-H18 85°; C7-C8-C10-C11 54°; hydrogen bond O9-H···O14 2.19 Å | 6.53
4: C6-C7-C8-O9 136°; C7-C8-O9-H18 80°; C7-C8-C10-C11 49°; hydrogen bond O9-H···O14 2.20 Å | 8.26
5: C6-C7-C8-O9 141°; C7-C8-O9-H18 170°; C7-C8-C10-C11 -61°; hydrogen bond O9-H···O14 2.22 Å | 9.05